Calculated enthalpies of isomers (gas phase, 298.15 K)

C17H15NO2S (±4 kJ/mol):

isomer	ΔH relative to the lowest isomer listed (kJ/mol)
Cc1ccccc1C(=O)c1c(CO)c(N)cc2ccsc12	0.0
Cc1cccc(NS(=O)(=O)c2cccc3ccccc23)c1	18.9
CS(=O)(=O)c1ccc2cnc(Cc3ccccc3)cc2c1	36.0

C14H24 (±1 kJ/mol):

isomer	ΔH relative to the lowest isomer listed (kJ/mol)
C=C[C@H](C[C@@H](C=C)C1CCC1)C(C)C	0.0
C=C[C@@H](C[C@@H](C=C)C(C)C)C1CCC1	7.5

C6H11B2N7O7 (±1.3 kJ/mol):

isomer	ΔH relative to the lowest isomer listed (kJ/mol)
CN(C)C(=O)N(B(O)OB(O)O)C(=O)c1nnn(/C=N\O)n1	0.0
CN(C)C(=O)N(B(O)OB(O)O)C(=O)c1nnn(/C=N/O)n1	3.7

C12H25N3O3S (±1.2 kJ/mol):

isomer	ΔH relative to the lowest isomer listed (kJ/mol)
COCN(O)[C@H]1CCC[C@@H](N(C)C/C=N/O)CCS1	0.0
COCN(O)[C@H]1CCC[C@@H](N(C)C/C=N\O)CCS1	9.9
COCN(O)[C@H]1CCC[C@H](N(C)C/C=N\O)CCS1	11.7
COCN(O)[C@H]1CCC[C@H](N(C)C/C=N/O)CCS1	19.3

C9H15ClN2O3 (±1 kJ/mol):

isomer	ΔH relative to the lowest isomer listed (kJ/mol)
O=[N+]([O-])[C@H]1CC[C@@H]2CCNC[C@]21OCCl	0.0
O=[N+]([O-])[C@H]1CC[C@H]2CCNC[C@]21OCCl	4.9
O=[N+]([O-])[C@H]1CC[C@H]2CCNC[C@@]21OCCl	5.5
O=[N+]([O-])[C@H]1CC[C@@H]2CCNC[C@@]21OCCl	10.3

C11H10F3NO2 (±1.1 kJ/mol):

isomer	ΔH relative to the lowest isomer listed (kJ/mol)
Nc1ccc(CC(=O)/C=C/OC(F)(F)F)cc1	0.0
Nc1ccc(CC(=O)/C=C\OC(F)(F)F)cc1	7.8

C7H13NSi (±0.8 kJ/mol):

isomer	ΔH relative to the lowest isomer listed (kJ/mol)
C#CC/C=C/N(C)C[SiH3]	0.0
C#CC/C=C\N(C)C[SiH3]	10.8

C7H13N5O4S2 (±1.2 kJ/mol):

isomer	ΔH relative to the lowest isomer listed (kJ/mol)
CS(=O)(=O)[C@H]1CC[C@@H](NS(=O)(=O)c2nnn[nH]2)C1	0.0
CS(=O)(=O)[C@H]1CC[C@H](NS(=O)(=O)c2nnn[nH]2)C1	16.8